## Conformers (computed, isolated molecules, atoms numbered as in the SMILES, hydrogens last, ±0.1 kcal/mol)

### FC(F)(F)O/C=C/C=C\C1CC1

{"conformer": "1", "shape": "F1-C2-O5-C6 179°; C2-O5-C6-C7 178°; C6-C7-C8-C9 -178°; C8-C9-C10-C11 -146°", "relative_energy_kcal_per_mol": 0.00}
{"conformer": "2", "shape": "F1-C2-O5-C6 -60°; C2-O5-C6-C7 171°; C6-C7-C8-C9 41°; C8-C9-C10-C11 160°", "relative_energy_kcal_per_mol": 0.74}
{"conformer": "3", "shape": "F1-C2-O5-C6 -61°; C2-O5-C6-C7 2°; C6-C7-C8-C9 178°; C8-C9-C10-C11 74°", "relative_energy_kcal_per_mol": 1.05}
{"conformer": "4", "shape": "F1-C2-O5-C6 60°; C2-O5-C6-C7 -180°; C6-C7-C8-C9 180°; C8-C9-C10-C11 -36°", "relative_energy_kcal_per_mol": 1.30}
{"conformer": "5", "shape": "F1-C2-O5-C6 60°; C2-O5-C6-C7 -180°; C6-C7-C8-C9 -26°; C8-C9-C10-C11 -124°", "relative_energy_kcal_per_mol": 2.14}

### FC(F)(F)O/C=C\C=C/C1CC1

{"conformer": "1", "shape": "F1-C2-O5-C6 -60°; C2-O5-C6-C7 180°; C6-C7-C8-C9 180°; C8-C9-C10-C11 56°", "relative_energy_kcal_per_mol": 0.00}
{"conformer": "2", "shape": "F1-C2-O5-C6 -180°; C2-O5-C6-C7 -170°; C6-C7-C8-C9 180°; C8-C9-C10-C11 -54°", "relative_energy_kcal_per_mol": 0.03}
{"conformer": "3", "shape": "F1-C2-O5-C6 179°; C2-O5-C6-C7 -178°; C6-C7-C8-C9 -180°; C8-C9-C10-C11 -76°", "relative_energy_kcal_per_mol": 0.15}
{"conformer": "4", "shape": "F1-C2-O5-C6 180°; C2-O5-C6-C7 -180°; C6-C7-C8-C9 -180°; C8-C9-C10-C11 36°", "relative_energy_kcal_per_mol": 1.48}

### FC(F)(F)O/C=C/C=C/CCl

{"conformer": "1", "shape": "F1-C2-O5-C6 180°; C2-O5-C6-C7 -180°; C6-C7-C8-C9 180°; C8-C9-C10-Cl11 -118°", "relative_energy_kcal_per_mol": 0.00}
{"conformer": "2", "shape": "F1-C2-O5-C6 -60°; C2-O5-C6-C7 -179°; C6-C7-C8-C9 180°; C8-C9-C10-Cl11 0°", "relative_energy_kcal_per_mol": 0.55}
{"conformer": "3", "shape": "F1-C2-O5-C6 60°; C2-O5-C6-C7 1°; C6-C7-C8-C9 -179°; C8-C9-C10-Cl11 118°", "relative_energy_kcal_per_mol": 1.21}
{"conformer": "4", "shape": "F1-C2-O5-C6 -61°; C2-O5-C6-C7 -173°; C6-C7-C8-C9 37°; C8-C9-C10-Cl11 114°", "relative_energy_kcal_per_mol": 2.69}
{"conformer": "5", "shape": "F1-C2-O5-C6 179°; C2-O5-C6-C7 -173°; C6-C7-C8-C9 35°; C8-C9-C10-Cl11 -120°", "relative_energy_kcal_per_mol": 2.76}

### FC(F)(F)O/C=C/C=C\CCl

{"conformer": "1", "shape": "F1-C2-O5-C6 -61°; C2-O5-C6-C7 179°; C6-C7-C8-C9 -178°; C8-C9-C10-Cl11 -112°", "relative_energy_kcal_per_mol": 0.00}
{"conformer": "2", "shape": "F1-C2-O5-C6 -60°; C2-O5-C6-C7 0°; C6-C7-C8-C9 -179°; C8-C9-C10-Cl11 -117°", "relative_energy_kcal_per_mol": 1.21}
{"conformer": "3", "shape": "F1-C2-O5-C6 61°; C2-O5-C6-C7 -179°; C6-C7-C8-C9 40°; C8-C9-C10-Cl11 -98°", "relative_energy_kcal_per_mol": 1.45}
{"conformer": "4", "shape": "F1-C2-O5-C6 -60°; C2-O5-C6-C7 177°; C6-C7-C8-C9 -44°; C8-C9-C10-Cl11 -132°", "relative_energy_kcal_per_mol": 2.63}
{"conformer": "5", "shape": "F1-C2-O5-C6 -57°; C2-O5-C6-C7 -6°; C6-C7-C8-C9 -48°; C8-C9-C10-Cl11 -128°", "relative_energy_kcal_per_mol": 4.05}

### FC(F)(F)O/C=C\C=C\CCl

{"conformer": "1", "shape": "F1-C2-O5-C6 -61°; C2-O5-C6-C7 177°; C6-C7-C8-C9 179°; C8-C9-C10-Cl11 -118°", "relative_energy_kcal_per_mol": 0.00}
{"conformer": "2", "shape": "F1-C2-O5-C6 -60°; C2-O5-C6-C7 -180°; C6-C7-C8-C9 180°; C8-C9-C10-Cl11 0°", "relative_energy_kcal_per_mol": 0.82}
{"conformer": "3", "shape": "F1-C2-O5-C6 61°; C2-O5-C6-C7 174°; C6-C7-C8-C9 -179°; C8-C9-C10-Cl11 2°", "relative_energy_kcal_per_mol": 0.84}
{"conformer": "4", "shape": "F1-C2-O5-C6 -60°; C2-O5-C6-C7 -177°; C6-C7-C8-C9 -3°; C8-C9-C10-Cl11 116°", "relative_energy_kcal_per_mol": 2.51}

### FC(F)(F)O/C=C\C=C/Cc1ccccc1

{"conformer": "1", "shape": "F1-C2-O5-C6 -179°; C2-O5-C6-C7 176°; C6-C7-C8-C9 -180°; C8-C9-C10-C11 -115°; C9-C10-C11-C12 56°", "relative_energy_kcal_per_mol": 0.00}
{"conformer": "2", "shape": "F1-C2-O5-C6 -179°; C2-O5-C6-C7 -179°; C6-C7-C8-C9 -178°; C8-C9-C10-C11 -118°; C9-C10-C11-C12 -105°", "relative_energy_kcal_per_mol": 0.15}
{"conformer": "3", "shape": "F1-C2-O5-C6 -60°; C2-O5-C6-C7 -176°; C6-C7-C8-C9 -178°; C8-C9-C10-C11 -68°; C9-C10-C11-C12 -43°", "relative_energy_kcal_per_mol": 1.14}
{"conformer": "4", "shape": "F1-C2-O5-C6 -180°; C2-O5-C6-C7 -179°; C6-C7-C8-C9 -179°; C8-C9-C10-C11 -178°; C9-C10-C11-C12 -89°", "relative_energy_kcal_per_mol": 1.20}
{"conformer": "5", "shape": "F1-C2-O5-C6 -60°; C2-O5-C6-C7 176°; C6-C7-C8-C9 -179°; C8-C9-C10-C11 -82°; C9-C10-C11-C12 -47°", "relative_energy_kcal_per_mol": 1.24}